## Geometry and vibrations (calculated, gas phase, Å, at the energy minimum)

### COC(=O)[C@@H]1CCOC[C@H]1/N=C\c1cncnn1, C11H14N4O3

Vibrational wavenumbers, cm⁻¹: 25, 39, 54, 73, 93, 105, 135, 141, 158, 200, 220, 248, 271, 320, 346, 361, 378, 404, 421, 476, 491, 536, 581, 594, 639, 721, 735, 781, 790, 834, 866, 903, 919, 921, 960, 963, 988, 1023, 1037, 1041, 1053, 1078, 1090, 1113, 1127, 1129, 1151, 1183, 1185, 1204, 1210, 1216, 1242, 1273, 1299, 1312, 1316, 1340, 1359, 1374, 1385, 1391, 1418, 1421, 1426, 1445, 1481, 1488, 1497, 1501, 1508, 1511, 1546, 1606, 1702, 1779, 2988, 3000, 3044, 3056, 3068, 3069, 3101, 3112, 3117, 3124, 3152, 3184, 3192, 3209
Zero-point energy: 673.3 kJ/mol
Entropy at 298.15 K (vibrations below 60 cm^-1 counted as 60): 540.0 J/(mol K)
Rotational constants (GHz): 0.600, 0.283, 0.227

32
COC(=O)[C@@H]1CCOC[C@H]1/N=C\c1cncnn1
H -1.511 -2.807 -1.245
C -0.749 -2.102 -0.921
H -1.827 3.800 -1.230
N 1.942 -3.482 -2.885
N -0.994 -1.436 0.134
H 0.760 0.013 -2.066
H 0.851 -0.335 0.082
H -2.924 2.505 -1.740
H -1.569 0.520 1.711
H 3.426 -2.531 -3.918
O 1.416 -0.403 2.687
H -0.342 -1.498 2.627
C -2.622 3.133 -0.906
C 0.471 -2.118 -1.776
H 1.050 -2.142 1.734
H -0.235 2.498 2.319
H -0.044 0.535 3.799
H 1.536 1.335 3.694
C -0.684 0.756 1.117
O -0.600 1.498 -1.178
C 2.552 -2.377 -3.301
N 0.866 -3.344 -2.115
C 0.788 0.786 3.128
C 0.276 1.606 1.957
C -0.006 -0.552 0.723
O -2.174 2.321 0.187
C 1.123 -0.984 -2.279
C -1.130 1.534 -0.093
H 1.121 1.922 1.342
C 0.512 -1.233 1.991
H -3.465 3.695 -0.523
N 2.185 -1.114 -3.058

### COC(=O)[C@@H]1CCSC1, C6H10O2S

Vibrational wavenumbers, cm⁻¹: 47, 72, 138, 156, 172, 225, 331, 344, 423, 502, 578, 629, 707, 712, 806, 853, 887, 914, 932, 987, 1026, 1053, 1073, 1135, 1166, 1186, 1204, 1218, 1245, 1253, 1299, 1312, 1349, 1394, 1478, 1479, 1496, 1497, 1505, 1509, 1792, 3054, 3064, 3067, 3075, 3086, 3123, 3144, 3147, 3150, 3181
Zero-point energy: 413.8 kJ/mol
Entropy at 298.15 K (vibrations below 60 cm^-1 counted as 60): 399.9 J/(mol K)
Rotational constants (GHz): 2.468, 1.000, 0.898

19
COC(=O)[C@@H]1CCSC1
C -1.453 -0.702 -1.611
O 1.168 -1.338 -0.050
C -1.072 1.372 0.030
C -0.726 0.008 0.622
H -1.320 -2.020 0.105
H -0.926 0.006 1.696
H -2.029 1.717 0.416
H -2.343 -0.978 -2.171
C -1.602 -0.993 -0.119
C 2.931 0.399 0.792
C 0.741 -0.325 0.443
H -0.311 2.119 0.233
H 3.197 0.359 -0.261
S -1.178 1.100 -1.767
H 3.423 1.231 1.281
H -0.592 -1.220 -2.023
O 1.527 0.644 0.935
H -2.637 -0.838 0.187
H 3.201 -0.542 1.263

### COC(=O)[C@@H]1CCS[C@H]1S(=O)(=O)c1ncsn1, C8H10N2O4S3

Vibrational wavenumbers, cm⁻¹: 21, 27, 47, 57, 61, 109, 123, 140, 154, 169, 188, 216, 253, 275, 291, 328, 357, 379, 422, 509, 513, 542, 575, 621, 661, 684, 707, 718, 748, 778, 822, 836, 854, 877, 882, 892, 927, 939, 995, 1026, 1052, 1093, 1155, 1173, 1179, 1186, 1216, 1230, 1235, 1238, 1263, 1302, 1304, 1316, 1359, 1369, 1387, 1389, 1475, 1479, 1483, 1497, 1500, 1507, 1794, 3057, 3068, 3086, 3093, 3133, 3140, 3153, 3156, 3185, 3236
Zero-point energy: 503.7 kJ/mol
Entropy at 298.15 K (vibrations below 60 cm^-1 counted as 60): 556.0 J/(mol K)
Rotational constants (GHz): 0.656, 0.232, 0.219

27
COC(=O)[C@@H]1CCS[C@H]1S(=O)(=O)c1ncsn1
H -1.662 1.770 3.855
H 0.248 1.005 0.533
H 0.545 -3.211 -0.744
C -1.560 -0.548 1.637
O -0.069 -0.204 -2.756
O -1.836 -1.539 2.262
H -2.000 -2.550 -0.044
N 2.393 1.451 -3.096
H -2.083 0.064 -0.322
H -1.038 0.117 4.121
H 4.305 2.116 -3.684
H -1.253 -1.878 -1.507
C -1.283 -0.519 0.143
H -2.760 0.362 3.781
S 3.839 2.419 -1.275
C -1.190 -1.931 -0.424
H 0.108 -2.986 0.965
C 3.576 1.979 -2.901
S 0.082 0.832 -1.785
N 2.345 1.907 -0.818
C 0.070 0.152 -0.117
C 0.162 -2.508 -0.010
C 1.761 1.440 -1.894
O -1.485 0.675 2.173
C -1.756 0.726 3.580
O -0.792 1.966 -1.798
S 1.332 -1.108 0.123

### COC(=O)[C@@H]1CCS[C@@]2(N)CCC[C@@](C)(Cl)OC[C@@H]2C1, C14H24ClNO3S

Vibrational wavenumbers, cm⁻¹: 19, 38, 52, 78, 83, 118, 124, 156, 162, 171, 204, 213, 232, 253, 258, 267, 279, 291, 314, 331, 334, 339, 362, 382, 392, 397, 420, 443, 468, 471, 497, 508, 546, 603, 642, 681, 716, 728, 770, 785, 820, 828, 838, 871, 879, 900, 912, 946, 954, 962, 987, 990, 1027, 1040, 1052, 1063, 1071, 1080, 1106, 1116, 1133, 1142, 1152, 1175, 1186, 1195, 1205, 1219, 1230, 1245, 1250, 1264, 1287, 1294, 1314, 1315, 1329, 1343, 1348, 1368, 1375, 1385, 1386, 1394, 1411, 1415, 1420, 1432, 1477, 1477, 1478, 1482, 1484, 1488, 1490, 1496, 1496, 1504, 1509, 1537, 1628, 1793, 3015, 3025, 3034, 3036, 3040, 3042, 3042, 3053, 3057, 3061, 3064, 3067, 3082, 3090, 3104, 3112, 3134, 3135, 3142, 3146, 3161, 3178, 3475, 3576
Zero-point energy: 992.9 kJ/mol
Entropy at 298.15 K (vibrations below 60 cm^-1 counted as 60): 612.4 J/(mol K)
Rotational constants (GHz): 0.434, 0.173, 0.137

44
COC(=O)[C@@H]1CCS[C@@]2(N)CCC[C@@](C)(Cl)OC[C@@H]2C1
C 1.162 0.857 0.306
H -0.363 2.110 -1.691
H -0.779 -1.092 0.451
C 0.325 0.237 -0.854
C -2.880 2.796 1.231
H -0.096 -6.629 -1.213
C 0.296 3.344 0.829
O -1.088 -3.607 0.612
C -0.494 -5.866 -0.554
Cl -3.152 3.201 -1.424
S 2.917 0.323 0.226
H 2.275 2.617 0.739
O -1.615 1.450 -0.174
H 1.537 2.681 -0.832
C -0.314 -1.121 -0.530
H -3.658 2.040 1.172
C 2.920 -1.409 -0.292
C -0.221 -3.571 -0.224
C -0.901 3.769 -0.025
H -2.248 2.585 2.094
H -0.294 -6.115 0.486
H 2.250 -3.336 0.302
C -0.775 1.185 -1.297
H -0.578 3.985 -1.043
H 0.831 4.260 1.083
H 0.915 -2.502 -1.639
C -2.044 2.756 -0.028
C 0.585 -2.350 -0.608
C 1.343 2.404 0.207
H -0.323 0.744 1.696
H 1.192 0.805 2.340
C 1.840 -2.323 0.275
H 3.904 -1.745 0.036
N 0.632 0.419 1.591
H 1.576 -2.035 1.291
H -0.046 2.935 1.782
H 0.990 0.133 -1.717
H -1.380 0.732 -2.084
H -1.123 -1.275 -1.248
H -3.334 3.775 1.351
H -1.566 -5.758 -0.691
H -1.313 4.702 0.361
O 0.179 -4.656 -0.914
H 2.914 -1.459 -1.382

### COC(=O)[C@@H]1CCS[C@@]2(N)CCC[C@](C)(Cl)OC[C@@H]2C1, C14H24ClNO3S

Vibrational wavenumbers, cm⁻¹: 13, 26, 56, 66, 77, 100, 130, 144, 157, 177, 191, 209, 225, 226, 249, 252, 261, 288, 302, 320, 320, 344, 353, 356, 379, 392, 400, 415, 442, 468, 504, 514, 549, 575, 612, 686, 708, 721, 765, 778, 783, 805, 862, 868, 877, 886, 904, 935, 949, 958, 1000, 1005, 1035, 1044, 1060, 1070, 1078, 1089, 1099, 1117, 1130, 1146, 1170, 1180, 1186, 1196, 1218, 1223, 1226, 1234, 1254, 1257, 1292, 1299, 1306, 1311, 1323, 1334, 1353, 1364, 1382, 1386, 1387, 1399, 1405, 1411, 1415, 1427, 1470, 1474, 1478, 1487, 1492, 1494, 1496, 1496, 1501, 1503, 1509, 1540, 1656, 1792, 3026, 3030, 3031, 3032, 3053, 3054, 3054, 3055, 3058, 3064, 3078, 3079, 3083, 3092, 3094, 3107, 3108, 3138, 3146, 3155, 3158, 3177, 3506, 3598
Zero-point energy: 991.4 kJ/mol
Entropy at 298.15 K (vibrations below 60 cm^-1 counted as 60): 622.3 J/(mol K)
Rotational constants (GHz): 0.441, 0.166, 0.136

44
COC(=O)[C@@H]1CCS[C@@]2(N)CCC[C@](C)(Cl)OC[C@@H]2C1
H 1.525 0.102 1.569
O 2.225 1.190 0.017
H 3.457 3.131 -1.071
H 5.038 2.332 -1.209
H 2.767 1.461 -2.675
H 4.324 2.622 0.390
C 2.303 -0.619 -2.416
C -2.823 -1.508 -0.827
H -3.659 -1.905 -1.402
H -0.127 1.093 -0.340
Cl 4.498 -0.194 0.096
C -3.293 0.455 4.460
C 3.188 0.597 -2.153
H -0.491 0.211 2.010
N 0.259 -2.180 -0.978
C -2.901 0.862 2.193
C 0.788 -0.340 -2.466
H -0.288 -2.548 -0.212
H -2.267 1.161 0.230
C 4.109 2.369 -0.644
H -4.362 0.620 4.355
C 3.397 1.036 -0.709
H -0.947 -1.320 1.343
C 1.515 0.039 0.481
H -2.822 1.383 4.773
C -0.085 -0.814 -1.288
H 4.179 0.424 -2.573
C -3.343 -0.685 0.346
H -4.229 -0.126 0.042
H 2.586 -0.994 -3.400
H -2.259 -2.374 -0.480
H 0.106 -2.777 -1.781
H 2.528 -1.426 -1.722
H 0.388 -0.841 -3.350
H -3.650 -1.374 1.137
O -3.473 1.916 2.301
S -1.798 -0.625 -2.017
C 0.070 0.064 -0.033
C -2.324 0.312 0.910
H -3.094 -0.336 5.173
H 0.603 0.727 -2.614
O -2.734 0.007 3.220
H 2.021 -0.879 0.201
C -0.907 -0.251 1.115

### COC(=O)[C@@H]1CCS[C@@]2(N)CCC[C@](C)(Cl)OC[C@H]2C1, C14H24ClNO3S

Vibrational wavenumbers, cm⁻¹: 11, 47, 70, 76, 89, 121, 156, 170, 173, 183, 200, 213, 231, 246, 258, 274, 283, 301, 318, 325, 353, 361, 368, 375, 393, 411, 422, 439, 466, 498, 514, 523, 550, 582, 615, 670, 694, 728, 756, 788, 792, 830, 840, 861, 885, 912, 918, 921, 936, 951, 971, 996, 1011, 1017, 1038, 1060, 1070, 1085, 1118, 1122, 1136, 1141, 1169, 1176, 1182, 1185, 1214, 1219, 1229, 1250, 1257, 1274, 1298, 1301, 1306, 1314, 1332, 1336, 1361, 1370, 1380, 1392, 1396, 1400, 1410, 1415, 1420, 1420, 1467, 1476, 1479, 1479, 1483, 1487, 1490, 1496, 1498, 1504, 1508, 1541, 1661, 1779, 3015, 3016, 3019, 3037, 3044, 3053, 3054, 3066, 3068, 3069, 3073, 3081, 3097, 3104, 3105, 3114, 3135, 3135, 3149, 3153, 3157, 3179, 3483, 3566
Zero-point energy: 994.0 kJ/mol
Entropy at 298.15 K (vibrations below 60 cm^-1 counted as 60): 604.9 J/(mol K)
Rotational constants (GHz): 0.446, 0.195, 0.154

44
COC(=O)[C@@H]1CCS[C@@]2(N)CCC[C@](C)(Cl)OC[C@H]2C1
H 1.847 2.042 -2.198
C 3.081 -0.394 -0.053
C -0.210 0.427 2.334
C 3.078 0.783 -1.022
C -2.640 -0.606 2.190
H -1.775 -1.315 -0.073
C 1.740 1.070 -1.703
H -2.837 2.195 2.213
H -2.381 -1.552 1.724
H -3.488 -0.803 2.847
H 0.530 -2.097 2.474
O 0.293 -0.111 -3.234
H 3.197 -1.573 -4.908
H -0.286 1.624 -1.301
C -1.428 -0.348 -0.425
C 2.229 -1.230 -4.559
C -3.641 1.674 1.695
H 0.521 -0.982 -0.777
C 1.410 0.126 -2.846
H 3.837 0.620 -1.786
H 0.763 -2.436 0.908
H -1.174 -0.952 3.674
H 2.661 -1.299 -0.496
H -0.416 1.395 1.879
C -1.463 -0.118 3.033
H 0.799 1.857 0.054
H -1.617 -0.279 -1.495
C 0.483 -0.458 1.273
H -1.801 0.670 3.710
C 0.066 -0.179 -0.186
N 0.218 -1.862 1.540
H -4.453 1.478 2.391
O 2.503 -0.397 -3.426
H 0.512 0.618 3.133
C -3.109 0.378 1.130
O -2.143 0.718 0.206
H 4.108 -0.634 0.224
H 3.367 1.673 -0.460
H 1.604 -2.070 -4.267
Cl -4.515 -0.448 0.259
H -4.003 2.303 0.886
H 1.720 -0.661 -5.331
C 0.539 1.172 -0.754
S 2.273 -0.019 1.522